## Calculated geometry (gas phase, Å, at the energy minimum)

### OCC[C@H](O)S, C3H8O2S

Rotational constants (GHz): 6.597, 1.481, 1.293

14
OCC[C@H](O)S
C 1.226 -0.945 0.429
C -0.844 0.136 -0.548
H 1.177 -1.642 -0.417
H -2.148 1.643 0.708
H -0.471 1.530 -1.854
S -2.513 0.778 -0.246
H 1.563 -1.509 1.296
O 2.203 0.050 0.206
H -0.080 0.431 1.429
C -0.162 -0.380 0.703
O 0.003 1.110 -1.132
H -0.794 -1.157 1.134
H -1.008 -0.689 -1.247
H 1.848 0.644 -0.461

### C#CC(COC(F)(F)F)(OC)OC, C7H9F3O3

Rotational constants (GHz): 1.347, 0.475, 0.426

22
C#CC(COC(F)(F)F)(OC)OC
C 0.353 0.457 -2.112
H -0.016 3.621 0.597
H -1.483 2.686 0.973
C -2.550 -0.076 1.602
H -3.416 -0.274 2.184
H -0.104 0.635 -3.080
O 0.316 -1.886 0.083
O 0.239 1.628 0.499
C -0.348 0.402 0.156
C -1.578 0.140 0.927
F 2.360 -2.689 -0.268
C 0.743 -0.600 0.530
H 1.005 1.292 -1.860
H 1.673 -0.315 0.041
O -0.723 0.344 -1.189
H -0.936 2.840 -0.712
H 0.875 -0.592 1.609
F 0.660 -4.004 -0.118
H 0.931 -0.466 -2.156
F 1.434 -3.022 1.637
C 1.177 -2.878 0.333
C -0.611 2.756 0.324

### C#CC(CS)(OC)OC, C6H10O2S

Rotational constants (GHz): 1.795, 1.140, 0.877

19
C#CC(CS)(OC)OC
H 0.169 -2.923 0.836
O 0.409 -1.141 -0.062
S 2.404 0.728 1.507
C 0.089 0.220 -0.012
O -1.297 0.430 0.076
H -1.782 0.419 -1.942
H -3.087 0.093 -0.778
C 0.647 0.799 -1.252
H 0.405 2.017 1.093
C 0.049 -1.877 1.098
H 1.503 1.767 -3.113
C 1.104 1.322 -2.236
C 0.642 0.964 1.209
H -0.987 -1.688 1.381
H 0.710 -1.643 1.934
H -1.874 -1.161 -1.132
H 2.813 1.164 0.310
H 0.129 0.602 2.097
C -2.045 -0.091 -1.015

### C#CC(CSC)(OC)OC, C7H12O2S

Rotational constants (GHz): 1.409, 0.868, 0.781

22
C#CC(CSC)(OC)OC
H -1.616 3.458 1.117
C -1.289 -1.681 0.645
S 0.463 2.399 0.831
H -0.948 -2.489 -0.003
H 0.843 -2.079 -2.666
C 0.871 1.115 -0.364
H -2.373 -1.625 0.625
H -1.422 2.947 -0.567
H -0.507 -1.037 -2.165
H 1.941 1.187 -0.552
H 1.028 -0.318 -2.708
H 2.292 -1.074 3.309
O -0.822 -0.421 0.179
C 0.577 -1.151 -2.168
H -0.946 -1.867 1.663
C 1.247 -0.634 1.348
H -1.854 1.750 0.681
C -1.284 2.648 0.470
C 0.572 -0.320 0.074
H 0.337 1.321 -1.291
O 1.090 -1.258 -0.848
C 1.801 -0.870 2.390

### C#CC(Cc1ccc(OC)cc1)(OC)OC, C13H16O3

Rotational constants (GHz): 1.211, 0.260, 0.256

32
C#CC(Cc1ccc(OC)cc1)(OC)OC
C 0.567 0.373 0.521
C -0.700 0.610 1.294
H -3.837 -1.826 0.492
H -0.617 0.171 2.288
C -1.956 0.014 0.645
C -2.072 0.435 -0.765
H -4.270 0.395 2.919
C 2.923 -0.056 -0.940
H -2.814 -2.004 -0.951
O -3.140 0.475 1.259
H 2.718 2.005 -1.540
H 4.007 1.023 -3.150
C -2.854 -2.127 0.131
H 0.774 -1.680 1.113
H -2.181 1.069 -2.937
O -1.825 -1.378 0.764
C 2.364 -1.089 -0.185
C 4.668 0.674 -2.355
H -0.876 1.680 1.405
O 4.069 -0.364 -1.607
H -2.992 -0.838 2.867
H 4.939 1.517 -1.716
H 2.859 -2.050 -0.175
H 0.658 2.359 -0.267
C 2.306 1.189 -0.968
H -2.589 0.856 3.233
H -2.669 -3.165 0.389
C 1.203 -0.873 0.535
H 5.565 0.249 -2.792
C -2.127 0.771 -1.919
C 1.134 1.387 -0.237
C -3.236 0.201 2.649

### C#CC(Cc1ccc([N+](=O)[O-])cc1)(OC)OC, C12H13NO4

Rotational constants (GHz): 1.120, 0.225, 0.219

30
C#CC(Cc1ccc([N+](=O)[O-])cc1)(OC)OC
H 1.578 -0.446 1.371
O -0.200 -1.938 0.486
H -1.446 -3.343 1.376
H 0.878 -2.704 2.564
H -3.713 0.792 0.388
C 0.269 2.135 -0.228
C 0.468 -1.955 3.241
H -0.099 2.651 0.648
C 0.708 0.816 -0.114
C 0.292 2.793 -1.450
H 0.555 0.844 2.020
C 0.659 0.118 1.215
C 1.179 0.157 -1.251
C -0.505 -0.876 1.349
H 0.118 -2.438 4.148
N 0.789 2.791 -3.855
H 1.565 0.302 -3.371
H 1.513 -0.867 -1.169
O 0.399 3.949 -3.895
C -2.807 0.313 0.669
O -0.668 -1.316 2.678
H 1.245 -1.235 3.501
H -0.797 -3.718 -0.238
H -2.113 -2.533 -0.060
C -1.208 -2.937 0.394
C 1.207 0.796 -2.482
C -1.786 -0.235 0.997
O 1.202 2.163 -4.819
H -0.043 3.813 -1.555
C 0.761 2.106 -2.558